## Computed reaction energies (isolated molecules, 298.15 K, ±0.6 kcal/mol)

reaction,type,ΔH (kcal/mol),ΔG (kcal/mol)
CP(C)Cn1ccnn1 → CP(C)CN=[N+]=[N-] + acetylene (C#C),reverse of the addition of acetylene to the azide,67.0,53.8
CP(CCl)CN=[N+]=[N-] + hydrogen chloride (Cl) → CP(C)CN=[N+]=[N-] + chlorine (ClCl),reverse of the chlorination of a saturated carbon,25.9,25.3
CP(C)C(Cl)N=[N+]=[N-] + hydrogen chloride (Cl) → CP(C)CN=[N+]=[N-] + chlorine (ClCl),reverse of the chlorination of a saturated carbon,29.7,29.1
CP(C)CN + nitrogen (N#N) → CP(C)CN=[N+]=[N-] + hydrogen ([H][H]),reverse of the reduction of the azide with hydrogen,75.8,77.7
[N-]=[N+]=NCS(=O)(=O)CCl + hydrogen chloride (Cl) → CS(=O)(=O)CN=[N+]=[N-] + chlorine (ClCl),reverse of the chlorination of a saturated carbon,22.6,21.9
CS(=O)(=O)Cn1ccnn1 → CS(=O)(=O)CN=[N+]=[N-] + acetylene (C#C),reverse of the addition of acetylene to the azide,65.6,53.0
CS(=O)(=O)C(Cl)N=[N+]=[N-] + hydrogen chloride (Cl) → CS(=O)(=O)CN=[N+]=[N-] + chlorine (ClCl),reverse of the chlorination of a saturated carbon,25.0,24.3
CS(=O)(=O)CN + nitrogen (N#N) → CS(=O)(=O)CN=[N+]=[N-] + hydrogen ([H][H]),reverse of the reduction of the azide with hydrogen,79.9,81.9
[N-]=[N+]=NCS(=O)CCl + hydrogen chloride (Cl) → CS(=O)CN=[N+]=[N-] + chlorine (ClCl),reverse of the chlorination of a saturated carbon,25.3,24.7
CS(=O)CN + nitrogen (N#N) → CS(=O)CN=[N+]=[N-] + hydrogen ([H][H]),reverse of the reduction of the azide with hydrogen,79.4,81.3
CS(=O)Cn1ccnn1 → CS(=O)CN=[N+]=[N-] + acetylene (C#C),reverse of the addition of acetylene to the azide,66.4,53.8
CS(=O)C(Cl)N=[N+]=[N-] + hydrogen chloride (Cl) → CS(=O)CN=[N+]=[N-] + chlorine (ClCl),reverse of the chlorination of a saturated carbon,27.4,26.7
CSC(Cl)N=[N+]=[N-] + hydrogen chloride (Cl) → CSCN=[N+]=[N-] + chlorine (ClCl),reverse of the chlorination of a saturated carbon,27.7,27.1
CS(=O)CN=[N+]=[N-] + water (O) → CSCN=[N+]=[N-] + hydrogen peroxide (OO),reverse of the oxidation of the sulfur atom with hydrogen peroxide,50.6,48.7
CSCN + nitrogen (N#N) → CSCN=[N+]=[N-] + hydrogen ([H][H]),reverse of the reduction of the azide with hydrogen,77.3,79.0
[N-]=[N+]=NCSCCl + hydrogen chloride (Cl) → CSCN=[N+]=[N-] + chlorine (ClCl),reverse of the chlorination of a saturated carbon,27.0,26.3
C[Si](C)(C)Cn1ccnn1 → C[Si](C)(C)CN=[N+]=[N-] + acetylene (C#C),reverse of the addition of acetylene to the azide,67.2,54.1
C[Si](C)(C)C(Cl)N=[N+]=[N-] + hydrogen chloride (Cl) → C[Si](C)(C)CN=[N+]=[N-] + chlorine (ClCl),reverse of the chlorination of a saturated carbon,30.6,29.7
C[Si](C)(CCl)CN=[N+]=[N-] + hydrogen chloride (Cl) → C[Si](C)(C)CN=[N+]=[N-] + chlorine (ClCl),reverse of the chlorination of a saturated carbon,25.6,24.9
C[Si](C)(C)CN + nitrogen (N#N) → C[Si](C)(C)CN=[N+]=[N-] + hydrogen ([H][H]),reverse of the reduction of the azide with hydrogen,74.8,76.5
OB(O)Cn1ccnn1 → [N-]=[N+]=NCB(O)O + acetylene (C#C),reverse of the addition of acetylene to the azide,69.0,55.8
NCB(O)O + nitrogen (N#N) → [N-]=[N+]=NCB(O)O + hydrogen ([H][H]),reverse of the reduction of the azide with hydrogen,76.0,77.3
[N-]=[N+]=NC(Cl)B(O)O + hydrogen chloride (Cl) → [N-]=[N+]=NCB(O)O + chlorine (ClCl),reverse of the chlorination of a saturated carbon,27.7,27.2
BrCn1ccnn1 → [N-]=[N+]=NCBr + acetylene (C#C),reverse of the addition of acetylene to the azide,63.8,51.2
[N-]=[N+]=NCN + hydrogen bromide (Br) → [N-]=[N+]=NCBr + ammonia (N),reverse of the exchange of bromine for amino,-0.8,-1.2
NCBr + nitrogen (N#N) → [N-]=[N+]=NCBr + hydrogen ([H][H]),reverse of the reduction of the azide with hydrogen,82.1,83.7
[N-]=[N+]=NCCl + hydrogen bromide (Br) → [N-]=[N+]=NCBr + hydrogen chloride (Cl),reverse of the exchange of bromine for chlorine,-2.0,-2.0
NCC(N)=O + nitrogen (N#N) → [N-]=[N+]=NCC(N)=O + hydrogen ([H][H]),reverse of the reduction of the azide with hydrogen,78.6,80.0
[N-]=[N+]=NC(Cl)C(N)=O + hydrogen chloride (Cl) → [N-]=[N+]=NCC(N)=O + chlorine (ClCl),reverse of the chlorination of a saturated carbon,26.7,25.4
ammonia (N) + [N-]=[N+]=NCC(=O)O → [N-]=[N+]=NCC(N)=O + water (O),reverse of the hydrolysis of the C(=O)-N bond,-3.0,-3.6
NC(=O)Cn1ccnn1 → [N-]=[N+]=NCC(N)=O + acetylene (C#C),reverse of the addition of acetylene to the azide,66.3,53.3
aminomethylcyclopropane (NCC1CC1) + nitrogen (N#N) → [N-]=[N+]=NCC1CC1 + hydrogen ([H][H]),reverse of the reduction of the azide with hydrogen,75.7,77.4
methylcyclopropane (CC1CC1) + methyl azide (CN=[N+]=[N-]) → [N-]=[N+]=NCC1CC1 + methane (C),reverse of the exchange of groups with methane,-5.2,-3.1
[N-]=[N+]=NCC1CC1Cl + hydrogen chloride (Cl) → [N-]=[N+]=NCC1CC1 + chlorine (ClCl),reverse of the chlorination of a saturated carbon,27.2,26.7
[N-]=[N+]=NC(Cl)C1CC1 + hydrogen chloride (Cl) → [N-]=[N+]=NCC1CC1 + chlorine (ClCl),reverse of the chlorination of a saturated carbon,30.4,29.4
[N-]=[N+]=NCC1CCC1Cl + hydrogen chloride (Cl) → [N-]=[N+]=NCC1CCC1 + chlorine (ClCl),reverse of the chlorination of a saturated carbon,32.6,32.1
aminomethylcyclobutane (NCC1CCC1) + nitrogen (N#N) → [N-]=[N+]=NCC1CCC1 + hydrogen ([H][H]),reverse of the reduction of the azide with hydrogen,75.6,77.4
[N-]=[N+]=NCC1CC(Cl)C1 + hydrogen chloride (Cl) → [N-]=[N+]=NCC1CCC1 + chlorine (ClCl),reverse of the chlorination of a saturated carbon,31.7,31.2
methylcyclobutane (CC1CCC1) + methyl azide (CN=[N+]=[N-]) → [N-]=[N+]=NCC1CCC1 + methane (C),reverse of the exchange of groups with methane,-5.0,-2.7
COC(O)CN=[N+]=[N-] → [N-]=[N+]=NCC=O + methanol (CO),reverse of the addition of methanol to the carbonyl group,15.3,2.5
[N-]=[N+]=NCC(=O)O + water (O) → [N-]=[N+]=NCC=O + hydrogen peroxide (OO),reverse of the oxidation of the C(=O)-H group with hydrogen peroxide,88.2,87.0
N#CC(O)CN=[N+]=[N-] → [N-]=[N+]=NCC=O + hydrogen cyanide (C#N),reverse of the addition of hydrogen cyanide to the carbonyl group,14.3,3.4
acetaldehyde (CC=O) + methyl azide (CN=[N+]=[N-]) → [N-]=[N+]=NCC=O + methane (C),reverse of the exchange of groups with methane,-1.2,1.3
COC(=O)CCN=[N+]=[N-] + water (O) → [N-]=[N+]=NCCC(=O)O + methanol (CO),reverse of the esterification with methanol,5.6,4.3
CNC(=O)CCN=[N+]=[N-] + water (O) → [N-]=[N+]=NCCC(=O)O + methylamine (CN),reverse of the condensation of the acid with methylamine,7.4,7.0
propionic acid (CCC(=O)O) + methyl azide (CN=[N+]=[N-]) → [N-]=[N+]=NCCC(=O)O + methane (C),reverse of the exchange of groups with methane,-3.5,-0.8
[N-]=[N+]=NCC(Cl)C(=O)O + hydrogen chloride (Cl) → [N-]=[N+]=NCCC(=O)O + chlorine (ClCl),reverse of the chlorination of a saturated carbon,24.7,24.1